## Reaction enthalpies from bond strengths (calculated, isolated molecules, 298.15 K, bond dissociation enthalpies in kJ/mol, machine-learned potential, ±2 kJ/mol)

CN(C)C1CCCC(C(=O)O)O1 + hydrogen ([H][H]) -> dimethylamine (CNC) + O=C(O)C1CCCCO1
Broken: N-C in CN(C)C1CCCC(C(=O)O)O1 344, H-H in hydrogen ([H][H]) 435
Formed: N-H in dimethylamine (CNC) 393, C-H in O=C(O)C1CCCCO1 407
ΔH = 779 - 800 = -21 kJ/mol